## Geometry, calculated (gas phase, Å, at the energy minimum)

34
C12H11BClF3N2O4
N 3.489 -2.043 -0.576
O -4.048 -0.097 3.972
F 2.495 -1.433 1.327
H -1.399 -0.844 2.066
H -3.453 2.714 1.237
C -2.692 2.222 1.836
F 0.537 -0.226 -2.736
H -0.805 3.215 1.264
C 3.502 -2.050 -1.913
H 4.338 -2.555 -2.376
C -0.532 1.158 1.941
C 0.235 -0.192 0.047
Cl 0.327 1.891 3.340
H -1.569 0.109 3.540
H -3.179 0.307 0.991
H -2.671 2.687 2.824
B 2.657 -1.518 -4.287
F -5.239 0.801 2.355
C -1.592 0.152 2.454
C 1.418 -0.801 -0.648
C 1.495 -0.840 -2.035
H 1.457 0.586 1.496
C -4.067 0.398 2.898
H 1.003 -0.580 -4.718
O 1.749 -0.997 -5.150
H -1.384 1.955 0.156
C -1.310 2.255 1.200
H 3.771 -2.149 -5.737
O 3.759 -2.142 -4.777
C 2.484 -1.433 -0.007
N 0.520 0.560 1.135
O -0.897 -0.363 -0.371
C -2.933 0.707 1.975
C 2.532 -1.457 -2.722
SMILES: O=C(N[C@@]1(Cl)CC[C@H](C(=O)F)C1)c1c(F)ncc(B(O)O)c1F

19
C7H6F3NO2
F 1.032 0.457 -2.572
H -2.905 2.139 0.006
C -2.026 2.589 0.464
C 0.212 -0.279 0.298
H -2.329 3.255 1.263
C 0.637 -0.772 -2.212
O -0.609 0.785 0.019
H 2.162 -2.768 -0.651
F -0.638 -0.890 -2.608
C 0.803 -1.015 -0.762
H 1.890 -2.481 1.825
H 0.406 -0.571 2.501
C -1.159 1.506 1.027
C 0.621 -0.833 1.487
H -1.491 3.133 -0.310
F 1.356 -1.644 -2.931
O -0.970 1.281 2.190
N 1.444 -1.885 1.156
C 1.561 -2.006 -0.191
SMILES: CC(=O)Oc1c[nH]cc1C(F)(F)F